Reaction thermochemistry, computed (isolated molecules, 298.15 K, machine-learned potential, ±0.7 kcal/mol):

reaction: heat of reaction (kcal/mol); Gibbs energy of reaction (kcal/mol)
C=CC(Cl)CCOC + hydrogen chloride (Cl) ⇌ COCCC(Cl)CCCl: -15.0; -4.0
Clc1cc2ccc(-c3ccccc3)cc2o1 + chlorine (ClCl) ⇌ Clc1cccc(-c2ccc3cc(Cl)oc3c2)c1 + hydrogen chloride (Cl): -29.4; -28.7
C#Cc1cc2ccc(NC(C)=O)cc2o1 + water (O) ⇌ C#Cc1cc2ccc(N)cc2o1 + acetic acid (CC(=O)O): 1.5; 0.2
Sc1cncnn1 + chlorine (ClCl) ⇌ Sc1cnc(Cl)nn1 + hydrogen chloride (Cl): -27.7; -27.3
NCCNS(=O)(=O)C[N+](=O)[O-] + methane (C) ⇌ ethylamine (CCN) + CNS(=O)(=O)C[N+](=O)[O-]: 7.0; 4.3
COC(=O)N1CCCC1=O + chlorine (ClCl) ⇌ COC(=O)N1CCC(Cl)C1=O + hydrogen chloride (Cl): -26.9; -26.1
N#CCNS(=O)(=O)c1cccc(O)c1 + methane (C) ⇌ acetonitrile (CC#N) + CNS(=O)(=O)c1cccc(O)c1: -1.8; -3.5
COC(=O)CP + chlorine (ClCl) ⇌ COC(=O)C(P)Cl + hydrogen chloride (Cl): -22.7; -22.0
CSc1cc(C=O)on1 + methanol (CO) ⇌ COC(O)c1cc(SC)no1: -10.7; 1.8
CSCCCC(C)(C)C + chlorine (ClCl) ⇌ CSC(Cl)CCC(C)(C)C + hydrogen chloride (Cl): -30.8; -29.8
C=CCOC(=O)c1cccc(SC)c1 + nitric acid (O[N+](=O)[O-]) ⇌ C=CCOC(=O)c1cc(SC)ccc1[N+](=O)[O-] + water (O): -24.3; -22.9
COc1ccc2cccc(Br)c2c1 + nitric acid (O[N+](=O)[O-]) ⇌ COc1cc([N+](=O)[O-])c2cccc(Br)c2c1 + water (O): -25.5; -24.0